Relaxed molecules: calculated positions (Å); atoms in the order of the SMILES, hydrogens last

**Cc1cccc(C(=O)N=[N+]=[N-])c1**

| atom | x (Å) | y (Å) | z (Å) |
| --- | --- | --- | --- |
| C1 | 0.372 | -1.542 | -2.600 |
| C2 | -0.130 | -0.674 | -1.481 |
| C3 | -1.314 | 0.054 | -1.615 |
| C4 | -1.768 | 0.882 | -0.595 |
| C5 | -1.047 | 0.996 | 0.586 |
| C6 | 0.134 | 0.270 | 0.734 |
| C7 | 0.951 | 0.340 | 1.966 |
| O8 | 1.973 | -0.279 | 2.147 |
| N9 | 0.402 | 1.227 | 2.939 |
| N10 | 1.108 | 1.273 | 3.968 |
| N11 | 1.681 | 1.375 | 4.927 |
| C12 | 0.585 | -0.559 | -0.294 |
| H13 | 0.937 | -2.389 | -2.215 |
| H14 | 1.030 | -0.978 | -3.260 |
| H15 | -0.452 | -1.924 | -3.199 |
| H16 | -1.886 | -0.032 | -2.530 |
| H17 | -2.688 | 1.435 | -0.720 |
| H18 | -1.392 | 1.633 | 1.385 |
| H19 | 1.502 | -1.111 | -0.146 |

**C=C(C)[C@@H]1CC[C@H]1[Si](C)(C)C**

| atom | x (Å) | y (Å) | z (Å) |
| --- | --- | --- | --- |
| C1 | -1.861 | -0.283 | -1.968 |
| C2 | -2.020 | 0.533 | -0.924 |
| C3 | -3.342 | 1.166 | -0.602 |
| C4 | -0.906 | 0.896 | 0.003 |
| C5 | -0.450 | 2.377 | 0.056 |
| C6 | 0.987 | 1.874 | 0.293 |
| C7 | 0.565 | 0.495 | -0.296 |
| Si8 | 1.305 | -1.063 | 0.431 |
| C9 | 0.948 | -1.126 | 2.267 |
| C10 | 0.583 | -2.584 | -0.380 |
| C11 | 3.157 | -1.020 | 0.163 |
| H12 | -0.906 | -0.737 | -2.193 |
| H13 | -2.690 | -0.520 | -2.622 |
| H14 | -4.114 | 0.856 | -1.303 |
| H15 | -3.661 | 0.898 | 0.408 |
| H16 | -3.264 | 2.254 | -0.632 |
| H17 | -1.177 | 0.582 | 1.018 |
| H18 | -0.900 | 3.029 | 0.804 |
| H19 | -0.548 | 2.832 | -0.930 |
| H20 | 1.212 | 1.808 | 1.357 |
| H21 | 1.796 | 2.402 | -0.207 |
| H22 | 0.721 | 0.522 | -1.378 |
| H23 | 1.402 | -2.016 | 2.709 |
| H24 | -0.123 | -1.170 | 2.467 |
| H25 | 1.352 | -0.258 | 2.789 |
| H26 | 1.017 | -3.492 | 0.043 |
| H27 | -0.498 | -2.629 | -0.238 |
| H28 | 0.777 | -2.595 | -1.455 |
| H29 | 3.601 | -0.141 | 0.634 |
| H30 | 3.399 | -0.985 | -0.900 |
| H31 | 3.638 | -1.904 | 0.585 |